**Enthalpies of isomers (computed, gas phase, 298.15 K)**

C8H15NO2 (±0.009 eV):

| isomer | ΔH relative to the lowest isomer listed (eV) |
| --- | --- |
| C=C[C@@H](CN)OC/C=C\OC | 0.095 |
| C=C[C@@H](CN)OC/C=C/OC | 0.000 |

C8H18FN3 (±0.02 eV):

| isomer | ΔH relative to the lowest isomer listed (eV) |
| --- | --- |
| CN(C)[C@@H]1C[C@H](F)CC[C@H]1NN | 0.383 |
| CC(C)CN(C)[C@@]1(F)CCNN1 | 0.222 |
| CN(C)[C@@H]1C[C@@](F)(N(C)C)CN1 | 0.000 |

C6H12OS (±0.016 eV):

| isomer | ΔH relative to the lowest isomer listed (eV) |
| --- | --- |
| CS[C@@H]1CO[C@@H](C)C1 | 0.052 |
| CS[C@@H]1C[C@H](C)CO1 | 0.011 |
| CC[C@@H]1C[C@H](S)CO1 | 0.000 |

C7H8F2N4O7S2 (±0.014 eV):

| isomer | ΔH relative to the lowest isomer listed (eV) |
| --- | --- |
| CC(=O)c1oc(S(=O)(=O)NC(F)F)nc1S(=O)(=O)N/C=N/O | 0.133 |
| CC(=O)c1oc(S(=O)(=O)NC(F)F)nc1S(=O)(=O)N/C=N\O | 0.000 |

C14H19NO (±0.03 eV):

| isomer | ΔH relative to the lowest isomer listed (eV) |
| --- | --- |
| C=C[C@@H](Cc1ccccc1)N/C=C\COC | 2.811 |
| ONc1ccc2c(c1)[C@@H]1CCCCC[C@H]1C2 | 2.303 |
| COc1ccc([C@@H]2CCC=C2N(C)C)cc1 | 2.220 |
| N=C(CCc1ccccc1)OCC1CCC1 | 2.002 |
| COc1ccc([C@@H](C#N)CC(C)(C)C)cc1 | 1.479 |
| NC(=O)[C@@H]1CCCC[C@H]1Cc1ccccc1 | 0.000 |

C16H20N2O2 (±0.013 eV):

| isomer | ΔH relative to the lowest isomer listed (eV) |
| --- | --- |
| O=C(N[C@@H]1C[C@@H]2CCC[C@@H]3C[C@]32CO1)c1ccncc1 | 1.578 |
| O=C(N[C@@H]1C[C@@H]2CCC[C@H]3C[C@@]23CO1)c1ccncc1 | 0.012 |
| O=C(N[C@@H]1C[C@@H]2CCC[C@@H]3C[C@@]32CO1)c1ccncc1 | 0.000 |

C8H12O3 (±0.009 eV):

| isomer | ΔH relative to the lowest isomer listed (eV) |
| --- | --- |
| O=C(/C=C\CO)OCC1CC1 | 0.014 |
| O=C(/C=C/CO)OCC1CC1 | 0.000 |

C7H15NO (±0.008 eV):

| isomer | ΔH relative to the lowest isomer listed (eV) |
| --- | --- |
| COC/C=N\CC(C)C | 0.133 |
| COC/C=N/CC(C)C | 0.000 |